**Calculated oxime formation with NO by substituent (isolated molecules, 298.15 K, machine-learned potential, ±0.6 kcal/mol)**

substituent	molecule	product	reaction enthalpy (kcal/mol)
cyano	CSC(=O)C(=O)C#N	CSC(=O)C(C#N)=NO + O	-17.6
H	CSC(=O)C=O	CSC(=O)C=NO + O	-16.5
carboxy	CSC(=O)C(=O)C(=O)O	CSC(=O)C(=NO)C(=O)O + O	-14.8
benzyl	CSC(=O)C(=O)Cc1ccccc1	CSC(=O)C(Cc1ccccc1)=NO + O	-13.8
fluoromethyl	CSC(=O)C(=O)CF	CSC(=O)C(CF)=NO + O	-12.9
ethyl	CCC(=O)C(=O)SC	CCC(=NO)C(=O)SC + O	-12.8
trifluoromethyl	CSC(=O)C(=O)C(F)(F)F	CSC(=O)C(=NO)C(F)(F)F + O	-12.3